Calculated geometry (isolated molecules, Å, at the energy minimum)

21
C7H9F3O2
H 1.8439 1.2644 -2.1298
H 0.2444 1.7719 -1.3424
C 0.8267 0.8964 1.1414
H -0.9741 0.6627 2.2006
C -0.4628 0.5641 1.2525
H -0.6777 -0.4357 -0.6350
H 3.5763 0.7914 0.8646
C -1.2920 0.0111 0.1467
C 1.6515 0.8340 -0.0766
C 3.0236 0.2492 0.0959
H 2.9621 -0.7904 0.4196
F -3.2511 -2.8519 0.5470
H -2.6179 0.6471 -1.0936
O -2.1210 1.0070 -0.3533
F -3.0134 -1.6044 -1.2004
O -2.0886 -1.0430 0.7485
F -1.3575 -2.7556 -0.4721
C 1.2160 1.3072 -1.2503
C -2.4157 -2.0419 -0.0724
H 3.5893 0.2925 -0.8317
H 1.3379 1.2240 2.0407

Structure: C=C(C)/C=C\[C@H](O)OC(F)(F)F

22
C7H12O2S
H 0.0246 0.7410 -3.5571
H -2.6636 -0.5314 -1.8076
H -0.6698 1.3468 0.2366
C -0.5595 -0.4390 -1.8619
H 1.5743 0.0258 3.0281
H 1.1008 -1.5333 2.2621
H -1.4361 -0.2257 -3.8133
H 0.4834 -1.1044 3.8806
S -0.6611 0.0785 2.2201
C -0.4552 -0.2147 -3.3440
C 0.1775 0.9673 0.8161
H -1.8092 -0.8113 -0.1932
H 2.0589 -0.0223 0.3886
H 1.5093 -1.0623 -1.6593
C -1.7396 -0.5910 -1.2491
H 0.1580 -0.9908 -3.8044
H 0.3885 2.3032 2.1530
O 0.9239 1.9882 1.4021
C 1.0530 0.0887 0.0035
O -0.9734 1.2152 3.1376
C 0.7259 -0.5103 -1.1505
C 0.7894 -0.7182 2.9120

Structure: C=C(C)/C=C\[C@H](O)[S@@](C)=O